Proton affinities of CC(CCl)=NO, calculated (gas phase, 298.15 K, ±0.4 kcal/mol)

ion formed: atom | proton affinity (kcal/mol)
CC(CCl)=[NH+]O: N | 205.4
CC(CCl)=N[OH2+]: O | 181.3